# Calculated proton affinities (gas phase, 298.15 K, ±0.5 kcal/mol)

## COCNc1cccc(C#N)c1

| ion formed | atom | proton affinity (kcal/mol) |
| --- | --- | --- |
| COC[NH2+]c1cccc(C#N)c1 | N | 207.3 |
| COCNc1cccc(C#[NH+])c1 | N | 200.4 |

## O=Cc1cc(Cc2ccccc2)n[nH]1

| ion formed | atom | proton affinity (kcal/mol) |
| --- | --- | --- |
| O=Cc1cc(Cc2ccccc2)[nH+][nH]1 | N | 216.2 |
| [OH+]=Cc1cc(Cc2ccccc2)n[nH]1 | O | 196.3 |

## CP(C)C1C=CC=CC1=O

| ion formed | atom | proton affinity (kcal/mol) |
| --- | --- | --- |
| C[PH+](C)C1C=CC=CC1=O | P | 226.2 |
| CP(C)C1C=CC=CC1=[OH+] | O | 217.0 |